**Computed conformers (isolated molecules, atoms numbered as in the SMILES, hydrogens last, machine-learned potential, ±0.1 kcal/mol)**

**NCCCCN[N+](=O)[O-]**

conformer,shape,ΔE (kcal/mol)
1,H10-N1-C2-C3 -176°; N1-C2-C3-C4 83°; C2-C3-C4-C5 -70°; C3-C4-C5-N6 67°; C4-C5-N6-N7 64°; hydrogen bond N6-H···N1 1.90 Å,0.00
2,H10-N1-C2-C3 -164°; N1-C2-C3-C4 86°; C2-C3-C4-C5 -48°; C3-C4-C5-N6 -53°; C4-C5-N6-N7 -163°; hydrogen bond N6-H···N1 2.09 Å,2.81
3,H10-N1-C2-C3 -170°; N1-C2-C3-C4 65°; C2-C3-C4-C5 -174°; C3-C4-C5-N6 -58°; C4-C5-N6-N7 -63°,4.00
4,H10-N1-C2-C3 -63°; N1-C2-C3-C4 -53°; C2-C3-C4-C5 -54°; C3-C4-C5-N6 -56°; C4-C5-N6-N7 -62°,4.01
5,H10-N1-C2-C3 -60°; N1-C2-C3-C4 -180°; C2-C3-C4-C5 177°; C3-C4-C5-N6 180°; C4-C5-N6-N7 -66°,4.37

**O=C(O)CCCCC(=O)OO**

conformer,shape,ΔE (kcal/mol)
1,O1-C2-O3-H12 0°; O1-C2-C4-C5 -11°; C2-C4-C5-C6 -70°; C4-C5-C6-C7 179°; C5-C6-C7-C8 175°; hydrogen bond O11-H···O9 1.84 Å,0.00
2,O1-C2-O3-H12 0°; O1-C2-C4-C5 102°; C2-C4-C5-C6 -54°; C4-C5-C6-C7 -57°; C5-C6-C7-C8 -59°; hydrogen bond O11-H···O9 1.84 Å,0.14
3,O1-C2-O3-H12 -1°; O1-C2-C4-C5 -10°; C2-C4-C5-C6 -70°; C4-C5-C6-C7 179°; C5-C6-C7-C8 59°; hydrogen bond O11-H···O9 1.83 Å,0.27
4,O1-C2-O3-H12 1°; O1-C2-C4-C5 119°; C2-C4-C5-C6 -60°; C4-C5-C6-C7 -180°; C5-C6-C7-C8 67°; hydrogen bond O11-H···O9 1.84 Å,0.54
5,O1-C2-O3-H12 1°; O1-C2-C4-C5 14°; C2-C4-C5-C6 68°; C4-C5-C6-C7 64°; C5-C6-C7-C8 171°; hydrogen bond O11-H···O9 1.84 Å,0.90

**O=C(O)CCCCS**

conformer,shape,ΔE (kcal/mol)
1,O1-C2-O3-H9 0°; O1-C2-C4-C5 10°; C2-C4-C5-C6 70°; C4-C5-C6-C7 -178°; C5-C6-C7-S8 -64°,0.00
2,O1-C2-O3-H9 -1°; O1-C2-C4-C5 -15°; C2-C4-C5-C6 -65°; C4-C5-C6-C7 -57°; C5-C6-C7-S8 -56°,0.44
3,O1-C2-O3-H9 0°; O1-C2-C4-C5 -4°; C2-C4-C5-C6 178°; C4-C5-C6-C7 179°; C5-C6-C7-S8 -65°,0.64
4,O1-C2-O3-H9 1°; O1-C2-C4-C5 14°; C2-C4-C5-C6 65°; C4-C5-C6-C7 54°; C5-C6-C7-S8 56°,0.78
5,O1-C2-O3-H9 -1°; O1-C2-C4-C5 -16°; C2-C4-C5-C6 -71°; C4-C5-C6-C7 -175°; C5-C6-C7-S8 -69°,0.84

**O=CCCCCC(=O)OO**

conformer,shape,ΔE (kcal/mol)
1,O1-C2-C3-C4 -3°; C2-C3-C4-C5 179°; C3-C4-C5-C6 177°; C4-C5-C6-C7 -68°; C5-C6-C7-O8 -33°; hydrogen bond O10-H···O8 1.84 Å,0.00
2,O1-C2-C3-C4 0°; C2-C3-C4-C5 -178°; C3-C4-C5-C6 180°; C4-C5-C6-C7 -174°; C5-C6-C7-O8 45°; hydrogen bond O10-H···O8 1.84 Å,0.21
3,O1-C2-C3-C4 4°; C2-C3-C4-C5 66°; C3-C4-C5-C6 56°; C4-C5-C6-C7 51°; C5-C6-C7-O8 -99°; hydrogen bond O10-H···O8 1.83 Å,0.42
4,O1-C2-C3-C4 -122°; C2-C3-C4-C5 -174°; C3-C4-C5-C6 -179°; C4-C5-C6-C7 67°; C5-C6-C7-O8 33°; hydrogen bond O10-H···O8 1.84 Å,1.10
5,O1-C2-C3-C4 123°; C2-C3-C4-C5 -67°; C3-C4-C5-C6 -178°; C4-C5-C6-C7 -64°; C5-C6-C7-O8 88°; hydrogen bond O10-H···O8 1.84 Å,1.57

**O=CCCCCC1CC1**

conformer,shape,ΔE (kcal/mol)
1,O1-C2-C3-C4 0°; C2-C3-C4-C5 180°; C3-C4-C5-C6 -179°; C4-C5-C6-C7 179°; C5-C6-C7-C8 84°,0.00
2,O1-C2-C3-C4 -1°; C2-C3-C4-C5 180°; C3-C4-C5-C6 -178°; C4-C5-C6-C7 -65°; C5-C6-C7-C8 -150°,0.30
3,O1-C2-C3-C4 127°; C2-C3-C4-C5 -66°; C3-C4-C5-C6 180°; C4-C5-C6-C7 180°; C5-C6-C7-C8 83°,0.62
4,O1-C2-C3-C4 -120°; C2-C3-C4-C5 -177°; C3-C4-C5-C6 180°; C4-C5-C6-C7 180°; C5-C6-C7-C8 83°,0.68
5,O1-C2-C3-C4 -1°; C2-C3-C4-C5 -174°; C3-C4-C5-C6 -61°; C4-C5-C6-C7 -60°; C5-C6-C7-C8 -149°,0.76

**O=CCCCCS**

conformer,shape,ΔE (kcal/mol)
1,O1-C2-C3-C4 5°; C2-C3-C4-C5 73°; C3-C4-C5-C6 -178°; C4-C5-C6-S7 -178°; C5-C6-S7-H17 -63°,0.00
2,O1-C2-C3-C4 -5°; C2-C3-C4-C5 -73°; C3-C4-C5-C6 174°; C4-C5-C6-S7 66°; C5-C6-S7-H17 -72°,0.04
3,O1-C2-C3-C4 1°; C2-C3-C4-C5 -179°; C3-C4-C5-C6 -179°; C4-C5-C6-S7 179°; C5-C6-S7-H17 65°,0.22
4,O1-C2-C3-C4 -1°; C2-C3-C4-C5 179°; C3-C4-C5-C6 -178°; C4-C5-C6-S7 -68°; C5-C6-S7-H17 71°,0.24
5,O1-C2-C3-C4 -9°; C2-C3-C4-C5 -91°; C3-C4-C5-C6 67°; C4-C5-C6-S7 69°; C5-C6-S7-H17 -77°,0.30